Calculated bond dissociation enthalpy by substituent (gas phase, 298.15 K, ±0.4 kcal/mol)

substituent: molecule; product; bond dissociation enthalpy (kcal/mol)
formyl: NCCC(O)(O)C=O; NCC[C](O)C=O + [OH]; 82.7
ethynyl: C#CC(O)(O)CCN; C#C[C](O)CCN + [OH]; 86.6
H: NCCC(O)O; NCC[CH]O + [OH]; 98.9
isopropyl: CC(C)C(O)(O)CCN; CC(C)[C](O)CCN + [OH]; 99.0
carboxymethyl: NCCC(O)(O)CC(=O)O; NCC[C](O)CC(=O)O + [OH]; 99.6
bromo: NCCC(O)(O)Br; NCC[C](O)Br + [OH]; 101.7
trifluoromethoxy: NCCC(O)(O)OC(F)(F)F; NCC[C](O)OC(F)(F)F + [OH]; 106.5